Conformers, computed (gas phase, atoms numbered as in the SMILES, hydrogens last, ±0.1 kcal/mol)

N#Cc1ccc(NC(=S)NOC(F)(F)F)cc1:

conformer  shape                                                                                              ΔE (kcal/mol)
1          C5-C6-N7-C8 -148°; C6-N7-C8-S9 -1°; N7-C8-N10-O11 -27°; C8-N10-O11-C12 128°; N10-O11-C12-F13 -61°  0.00
2          C5-C6-N7-C8 -163°; C6-N7-C8-S9 -1°; N7-C8-N10-O11 -29°; C8-N10-O11-C12 127°; N10-O11-C12-F13 -63°  0.01
3          C5-C6-N7-C8 178°; C6-N7-C8-S9 5°; N7-C8-N10-O11 29°; C8-N10-O11-C12 85°; N10-O11-C12-F13 60°       2.56

CC#C/C=C\N(C)CS:

conformer  shape                                                  ΔE (kcal/mol)
1          C4-C5-N6-C7 -157°; C5-N6-C8-S9 -79°; N6-C8-S9-H20 78°  0.00
2          C4-C5-N6-C7 -158°; C5-N6-C8-S9 -77°; N6-C8-S9-H20 78°  0.01
3          C4-C5-N6-C7 152°; C5-N6-C8-S9 74°; N6-C8-S9-H20 88°    1.43
4          C4-C5-N6-C7 -10°; C5-N6-C8-S9 81°; N6-C8-S9-H20 -65°   2.06
5          C4-C5-N6-C7 -11°; C5-N6-C8-S9 78°; N6-C8-S9-H20 160°   4.11

Cc1cccc(C(=O)NCCc2ccccc2)c1:

conformer  shape                                                                                             ΔE (kcal/mol)
1          C5-C6-C7-O8 29°; C6-C7-N9-C10 -169°; C7-N9-C10-C11 77°; N9-C10-C11-C12 56°; C10-C11-C12-C13 80°   0.00
2          C5-C6-C7-O8 159°; C6-C7-N9-C10 -172°; C7-N9-C10-C11 74°; N9-C10-C11-C12 56°; C10-C11-C12-C13 84°  0.01
3          C5-C6-C7-O8 160°; C6-C7-N9-C10 -173°; C7-N9-C10-C11 74°; N9-C10-C11-C12 57°; C10-C11-C12-C13 82°  0.03
4          C5-C6-C7-O8 -20°; C6-C7-N9-C10 -172°; C7-N9-C10-C11 75°; N9-C10-C11-C12 58°; C10-C11-C12-C13 84°  0.13
5          C5-C6-C7-O8 -18°; C6-C7-N9-C10 -171°; C7-N9-C10-C11 75°; N9-C10-C11-C12 57°; C10-C11-C12-C13 84°  0.14